## Calculated bonds broken and formed (isolated molecules, 298.15 K, bond dissociation enthalpies in kcal/mol, from a machine-learned potential, ±0.4 kcal/mol)

OC1C=CC1 + hydrogen chloride, Cl → OC1C=CC1Cl + hydrogen, [H][H]: ΔH 12.9 kcal/mol
  broken: C-H in OC1C=CC1 90.7, Cl-H in hydrogen chloride, Cl 103.0
  formed: C-Cl in OC1C=CC1Cl 76.7, H-H in hydrogen, [H][H] 104.1

1-butanol, CCCCO + water, O → CC(O)CCO + hydrogen, [H][H]: ΔH 15.7 kcal/mol
  broken: C-H in 1-butanol, CCCCO 98.4, O-H in water, O 118.6
  formed: C-O in CC(O)CCO 97.2, H-H in hydrogen, [H][H] 104.1

Cc1ccnnc1S + chloromethane, CCl → CSc1nnccc1C + hydrogen chloride, Cl: ΔH -7.4 kcal/mol
  broken: S-H in Cc1ccnnc1S 87.8, C-Cl in chloromethane, CCl 83.6
  formed: S-C in CSc1nnccc1C 75.8, H-Cl in hydrogen chloride, Cl 103.0

CC(CN)C(F)F + ammonia, N → CC(N)C(F)F + methylamine, CN: ΔH 9.6 kcal/mol
  broken: C-C in CC(CN)C(F)F 83.1, N-H in ammonia, N 107.2
  formed: C-N in CC(N)C(F)F 88.0, C-H in methylamine, CN 92.7